# Geometry and vibrations, calculated (isolated molecules, Å, at the energy minimum)

## C=C(C)[C@H]1C(=O)N[C@@H]1OC, C7H11NO2

Vibrational wavenumbers, cm⁻¹: 53, 73, 98, 149, 163, 189, 203, 248, 323, 373, 403, 448, 484, 539, 622, 679, 728, 766, 890, 941, 942, 957, 1016, 1023, 1035, 1075, 1082, 1149, 1174, 1183, 1206, 1229, 1261, 1292, 1367, 1389, 1400, 1420, 1453, 1482, 1488, 1500, 1503, 1516, 1704, 1857, 3005, 3024, 3028, 3068, 3078, 3088, 3129, 3150, 3153, 3246, 3618
Zero-point energy: 4.752 eV
Entropy at 298.15 K (vibrations below 60 cm^-1 counted as 60): 426.1 J/(mol K)
Rotational constants (GHz): 1.773, 1.104, 0.733

21
C7H11NO2
H 1.6076 -2.9153 1.5021
C 1.3871 1.0652 0.8453
C 1.5071 -1.8453 1.3814
H -0.6464 0.5480 1.5041
H -0.6970 2.6684 -2.1867
C -1.4311 1.8716 -2.0435
C -0.0791 0.6637 -0.5871
H -1.6831 -1.8566 1.5191
H -2.4285 2.2936 -2.1079
C -0.9008 -2.1357 0.8110
O -1.3054 1.2907 -0.7605
H -1.3037 1.1197 -2.8274
C 0.1433 0.1607 0.8586
C 0.3322 -1.3130 1.0403
H -0.6916 -3.1971 0.9244
N 1.0680 1.5510 -0.4008
H 1.6506 2.0408 -1.0597
O 2.3171 1.2689 1.5768
H 2.3742 -1.2288 1.5682
H 0.0857 -0.0846 -1.3692
H -1.3061 -1.9661 -0.1883

## CC(=O)CC/C(=N/O)[C@H]1CO1, C7H11NO3

Vibrational wavenumbers, cm⁻¹: 30, 48, 72, 78, 130, 191, 217, 240, 272, 299, 326, 397, 420, 469, 525, 599, 614, 624, 733, 768, 855, 882, 907, 937, 975, 992, 998, 1049, 1090, 1104, 1164, 1178, 1197, 1219, 1252, 1267, 1280, 1368, 1383, 1405, 1417, 1427, 1456, 1474, 1474, 1486, 1532, 1713, 1772, 3039, 3044, 3062, 3099, 3114, 3116, 3124, 3164, 3194, 3220, 3852
Zero-point energy: 4.856 eV
Entropy at 298.15 K (vibrations below 60 cm^-1 counted as 60): 452.5 J/(mol K)
Rotational constants (GHz): 1.597, 0.762, 0.644

22
C7H11NO3
N -1.5128 0.8440 0.2252
C -1.1198 -0.1338 -0.4967
H -2.2363 0.2770 -2.3365
C 1.4687 0.1625 1.1177
O -2.1779 1.8191 -0.5444
H 2.9328 1.4558 1.9882
C -1.3444 -0.2026 -1.9616
O 1.8950 0.2993 -0.0089
H -1.0918 -2.0497 0.4116
H 1.2754 1.6675 2.5972
H 0.7983 -1.6655 1.9366
H -0.2530 0.0668 -3.8541
O -1.0219 -1.4501 -2.5800
H 0.3260 -1.6752 -0.5311
H -2.4314 2.4606 0.1217
C 2.0236 0.9398 2.2796
H -0.3296 -0.3417 2.1485
C -0.3815 -1.2544 0.1799
H 0.8027 -0.3684 -2.4028
C -0.1833 -0.3265 -2.8491
H 2.2138 0.2819 3.1273
C 0.3472 -0.8065 1.4319

## N#Cc1ccc(CC(=O)[C@H](O)C=O)cc1, C11H9NO3

Vibrational wavenumbers, cm⁻¹: 26, 35, 61, 73, 117, 134, 146, 209, 239, 291, 331, 347, 407, 411, 450, 477, 509, 525, 548, 564, 616, 656, 716, 726, 777, 813, 836, 858, 860, 894, 958, 980, 994, 1021, 1042, 1119, 1142, 1180, 1199, 1214, 1220, 1225, 1270, 1300, 1322, 1330, 1352, 1376, 1416, 1444, 1471, 1546, 1612, 1658, 1756, 1782, 2282, 3014, 3024, 3080, 3146, 3181, 3194, 3210, 3212, 3686
Zero-point energy: 4.873 eV
Entropy at 298.15 K (vibrations below 60 cm^-1 counted as 60): 489.3 J/(mol K)
Rotational constants (GHz): 1.141, 0.379, 0.351

24
C11H9NO3
C 1.3400 1.7794 -0.8235
C -1.8531 -1.6694 -0.6466
O -1.0303 -2.7560 1.2856
H -2.6348 -2.4374 -0.6399
C 1.1561 0.4196 -1.0293
H 0.7101 -0.5716 2.1784
H 1.3406 -2.5120 0.4691
C 1.4838 3.6997 0.6909
O -2.5430 0.5963 -0.5852
C 0.8882 0.0892 1.3398
C 1.0684 1.4466 1.5578
C -2.4367 -0.4381 0.0253
H 1.5152 2.4437 -1.6569
H 1.1794 0.0185 -2.0328
O -1.4340 -1.3673 -1.9388
H -1.6922 -0.4462 -2.0925
C 0.6876 -1.9129 -0.1621
H -2.7471 -0.5482 1.0730
N 1.6412 4.8333 0.8689
C 1.2941 2.2948 0.4723
H 0.8332 -2.1718 -1.2080
C -0.7357 -2.2070 0.2499
C 0.9328 -0.4368 0.0468
H 1.0361 1.8535 2.5577

## CSCN(C)C(=O)Cc1ccc(C#N)cc1, C12H14N2OS

Vibrational wavenumbers, cm⁻¹: 26, 32, 54, 72, 83, 88, 102, 132, 155, 164, 180, 226, 243, 289, 332, 372, 407, 410, 418, 461, 507, 548, 555, 591, 656, 667, 712, 721, 757, 762, 806, 836, 862, 876, 888, 957, 978, 982, 997, 1005, 1038, 1042, 1122, 1134, 1150, 1184, 1200, 1216, 1227, 1251, 1296, 1304, 1325, 1339, 1356, 1364, 1439, 1447, 1455, 1472, 1484, 1488, 1490, 1519, 1527, 1547, 1610, 1659, 1712, 2281, 3030, 3048, 3065, 3073, 3110, 3125, 3139, 3152, 3156, 3160, 3177, 3188, 3208, 3210
Zero-point energy: 6.536 eV
Entropy at 298.15 K (vibrations below 60 cm^-1 counted as 60): 549.5 J/(mol K)
Rotational constants (GHz): 0.800, 0.259, 0.232

30
C12H14N2OS
H 2.0442 -2.0277 0.8397
C -4.0885 0.8487 2.2068
C -0.3762 -2.1976 -2.1079
H 0.4184 1.5947 2.6058
C 2.2697 -1.6260 -1.6566
N -5.1447 0.6935 2.6559
H 3.2607 -2.0382 -1.4662
H -1.1506 -2.9586 -2.1658
C 1.4377 0.5663 -1.0843
H 1.1735 2.5696 -0.5496
C -0.4257 1.4294 1.9489
N 1.9644 -0.6171 -0.6661
S 1.1438 -3.0408 -1.6348
C 2.2285 -0.9619 0.7184
H -0.2614 -1.7140 -3.0744
O 1.1725 0.7905 -2.2572
H 2.2493 -1.1526 -2.6327
C -1.6896 1.2479 2.4947
H 1.5559 -0.4375 1.3887
C -1.3337 1.2039 -0.2671
C -2.5993 1.0177 0.2661
H -3.4497 0.8591 -0.3810
H -0.6565 -1.4613 -1.3575
C -0.2329 1.4095 0.5688
H 1.8915 1.6333 0.7614
C -2.7799 1.0393 1.6513
H -1.1880 1.1915 -1.3392
H -1.8356 1.2669 3.5648
H 3.2622 -0.7444 0.9946
C 1.1402 1.6160 -0.0256

## O=C(O)[C@H]1O[C@H]2COCN(C#Cc3nncs3)C[C@H]21, C11H11N3O4S

Vibrational wavenumbers, cm⁻¹: 19, 51, 68, 89, 98, 114, 130, 152, 186, 211, 244, 262, 296, 330, 373, 403, 417, 431, 466, 504, 518, 545, 559, 599, 614, 638, 670, 688, 737, 755, 775, 792, 821, 857, 894, 902, 924, 929, 953, 980, 1014, 1053, 1069, 1074, 1086, 1103, 1136, 1170, 1185, 1233, 1250, 1255, 1261, 1279, 1290, 1316, 1335, 1351, 1360, 1369, 1399, 1404, 1407, 1432, 1437, 1441, 1474, 1476, 1482, 1495, 1530, 1778, 2282, 2978, 2994, 3008, 3025, 3038, 3089, 3103, 3122, 3140, 3247, 3330
Zero-point energy: 6.093 eV
Entropy at 298.15 K (vibrations below 60 cm^-1 counted as 60): 535.0 J/(mol K)
Rotational constants (GHz): 0.713, 0.223, 0.195

30
C11H11N3O4S
C -0.6778 2.4062 0.2810
N -0.7710 1.2295 -0.5501
C -1.0479 -1.4965 1.2133
C -2.0977 -0.4220 0.8575
H -1.6612 2.8893 0.2710
C -1.9521 0.3809 -0.4285
C -1.2897 1.6352 2.4248
C 2.4782 -0.2943 -2.1416
H 5.3963 -1.3288 -3.6249
C -1.6603 0.1856 2.2125
H -2.8184 1.0401 -0.5198
C -0.0664 -1.9172 0.1492
H -3.1161 -0.8077 0.8711
H -0.9114 1.7291 3.4419
H -2.2018 2.2419 2.3420
H -1.9592 -0.3055 -1.2730
N 3.9826 -1.9459 -2.2179
H -2.3946 -0.0571 2.9909
O -0.2761 2.1582 1.5963
H 1.7756 -2.0042 -0.2530
S 3.5680 0.3052 -3.3369
O -0.4684 -2.2736 -0.9353
C 4.4796 -1.1255 -3.0962
H -1.5207 -2.4102 1.5869
O -0.5337 -0.7043 2.2930
N 2.8357 -1.4675 -1.6657
H 0.0700 3.0656 -0.1493
C 0.3319 0.7776 -1.1375
O 1.1925 -1.8742 0.5338
C 1.3141 0.3901 -1.7353